Deprotonation enthalpies, computed (gas phase, 298.15 K, from a machine-learned potential, ±0.5 kcal/mol):

**COCC(C)CC(=O)OC**

ion formed	atom	deprotonation enthalpy (kcal/mol)
COCC(C)[CH-]C(=O)OC	C	368.2

**CC(=O)OC(CC#N)Cc1ccc(N)cc1**

ion formed	atom	deprotonation enthalpy (kcal/mol)
CC(=O)OC(CC#N)Cc1ccc([NH-])cc1	N	359.4
[CH2-]C(=O)OC(CC#N)Cc1ccc(N)cc1	C	363.2

**CNc1cccc(C(=O)Nc2c[nH]cn2)c1**

ion formed	atom	deprotonation enthalpy (kcal/mol)
CNc1cccc(C(=O)Nc2c[n-]cn2)c1	N	344.9
CNc1cccc(C(=O)[N-]c2c[nH]cn2)c1	N	350.2
C[N-]c1cccc(C(=O)Nc2c[nH]cn2)c1	N	358.8

**C=CCC=CC=NCC(C)=O**

ion formed	atom	deprotonation enthalpy (kcal/mol)
C=CCC=CC=N[CH-]C(C)=O	C	345.4
C=CCC=CC=NCC([CH2-])=O	C	362.9

**CCNS(=O)(=O)C[N+](=O)[O-]**

ion formed	atom	deprotonation enthalpy (kcal/mol)
CCNS(=O)(=O)[CH-][N+](=O)[O-]	C	328.6
CC[N-]S(=O)(=O)C[N+](=O)[O-]	N	334.3